Computed conformers of CNCC[C@@](/C=N/O)(O[C@H]1[C@@H](O)[C@@H]1OC)[Si](C)(C)C (isolated molecules, atoms numbered as in the SMILES, hydrogens last, ±0.4 kJ/mol)

conformer: shape | relative energy (kJ/mol)
- 1: C1-N2-C3-C4 179°; N2-C3-C4-C5 179°; C3-C4-C5-C6 -60°; C4-C5-C6-N7 -104°; C6-N7-O8-H29 178°; hydrogen bond O12-H···O9 2.13 Å | 0.0
- 2: C1-N2-C3-C4 63°; N2-C3-C4-C5 58°; C3-C4-C5-C6 -80°; C4-C5-C6-N7 124°; C6-N7-O8-H29 180°; hydrogen bond O12-H···O9 2.19 Å | 2.1
- 3: C1-N2-C3-C4 -68°; N2-C3-C4-C5 166°; C3-C4-C5-C6 -59°; C4-C5-C6-N7 -26°; C6-N7-O8-H29 -179°; hydrogen bond O12-H···O9 2.14 Å | 2.8
- 4: C1-N2-C3-C4 179°; N2-C3-C4-C5 179°; C3-C4-C5-C6 -64°; C4-C5-C6-N7 144°; C6-N7-O8-H29 178°; hydrogen bond O12-H···O9 2.12 Å | 4.5
- 5: C1-N2-C3-C4 77°; N2-C3-C4-C5 84°; C3-C4-C5-C6 66°; C4-C5-C6-N7 137°; C6-N7-O8-H29 178°; hydrogen bond O12-H···N7 2.09 Å | 7.5